Reaction enthalpies from bond strengths, computed (isolated molecules, 298.15 K, bond dissociation enthalpies in kJ/mol, ±2 kJ/mol)

C=Cc1cc(C(=O)OC)no1 + ClCl (chlorine) -> COC(=O)c1cc(Cl)on1 + C=CCl (vinyl chloride); broken C-C in C=Cc1cc(C(=O)OC)no1 524, Cl-Cl in ClCl (chlorine) 242; formed C-Cl in COC(=O)c1cc(Cl)on1 417, C-Cl in C=CCl (vinyl chloride) 396; ΔH 766 - 813 = -47 kJ/mol